Geometry (computed, gas phase, Å, at the energy minimum)

21
C6H11NO3
H 0.3913 -1.8238 -2.3038
O 1.3753 -0.0317 -2.5202
H 0.8733 0.7608 -2.2727
H -2.1082 0.5779 0.4772
O 0.3962 0.9144 1.9220
O -0.7650 -1.3207 0.1277
C 0.8663 -1.0430 -1.7002
H 1.6787 -1.5120 -1.1385
C -0.6079 1.7771 1.3935
N -0.4332 0.7449 -0.8095
H -1.8532 2.1564 -0.2759
H -1.2422 2.2262 2.1510
H 1.1653 2.8934 2.0745
H 0.7893 -2.5032 0.8270
H 1.3367 2.0912 0.4238
C 0.7970 2.1719 1.3573
C -0.1882 -2.6027 0.3580
H -0.8640 -3.1090 1.0380
C -0.1524 -0.4878 -0.7350
C -1.3485 1.2982 0.1682
H -0.1065 -3.1784 -0.5625

Structure: CO/C(CO)=N\C[C@@H]1CO1

22
C6H11NO4
H -1.8208 1.8686 0.3719
H -0.8278 1.0918 -1.6796
H -0.0358 -2.5865 0.4626
C 2.4389 1.1032 1.3368
H 2.6763 0.2872 0.6577
H -1.5591 -1.0052 1.6677
H -1.7002 -2.6662 -0.0963
H 0.4576 -2.5923 -2.9056
H -1.8766 -0.1724 0.1460
H 3.2717 1.7933 1.4150
O -0.7831 2.0222 -1.4238
C -0.8174 -2.0247 -0.0450
H 2.1889 0.6858 2.3095
C -1.1267 -0.7395 0.7021
C -0.8274 2.1050 -0.0162
O -0.5913 -0.7638 -2.0934
O 0.2454 -2.8280 -1.9930
N 0.1090 -0.0203 0.9409
C 0.2043 1.2065 0.6277
H -0.5942 3.1327 0.2480
O 1.3543 1.8739 0.8269
C -0.3861 -1.7714 -1.4601

Structure: CO/C(CO)=N/CCC(=O)O

22
C6H11NO4
C 2.2158 -1.3416 0.8104
C -0.9144 0.3227 -0.3619
C -2.0696 -0.3370 -1.0869
H 2.4796 2.3858 1.7522
O 1.3424 0.9720 0.8900
H -0.5000 1.1303 -0.9678
C 2.5670 1.3290 1.5269
H 2.7092 0.7740 2.4523
C 1.1547 -0.3108 0.5139
H 3.1587 -1.0330 0.3488
H 0.9584 -2.4544 -0.0651
N 0.1020 -0.6797 -0.0816
O -4.1756 0.0407 -2.0835
O -3.1763 1.8043 -1.1338
H 2.3820 -1.3845 1.8915
H -1.7313 -0.8013 -2.0137
H -1.2638 0.7839 0.5633
H -4.8283 0.7322 -2.2502
H -2.4947 -1.1408 -0.4844
H 3.4158 1.1705 0.8642
C -3.1641 0.6340 -1.4152
O 1.8326 -2.5964 0.3306

Structure: CO/C(CO)=N\CCC(=O)O

24
C7H13NO3
H -1.8774 1.1525 1.8406
H 0.5051 -1.6606 2.3343
H 1.4956 1.6387 -1.9978
H 1.5727 -1.9911 -0.6959
O -1.4529 -1.1983 -0.8916
C 0.2172 -0.0714 -2.1636
C -0.1387 -0.8087 2.1432
H 0.1764 -3.0481 -0.3539
O -1.4478 3.0189 1.1026
N 0.1937 1.6303 -0.3967
C -1.0207 1.8069 1.6521
H -1.1066 -1.1540 1.7827
C -0.0648 1.1032 0.7233
C 0.6178 -2.3607 -1.0690
H 0.8118 -2.8859 -2.0052
C -0.3217 -1.2121 -1.3303
C 1.0484 0.9108 -1.3247
O 0.5186 -0.0500 1.1276
H -0.2541 -0.2344 3.0605
H 0.8522 -0.4680 -2.9579
H -0.6236 0.4614 -2.6036
H -0.5210 1.9821 2.6102
H 1.8555 0.3829 -0.8129
H -1.0357 3.0555 0.2260

Structure: CO/C(CO)=N\CCC(C)=O

24
C6H14NO2P
P -0.0535 1.9095 -0.0913
H 3.4677 -1.7337 -0.0633
N -0.7084 -0.7264 -0.1550
C -1.7360 2.2234 0.5717
O 1.5209 -1.2488 -0.1447
H 2.3877 -3.1117 0.2125
C -0.0614 3.0916 -1.4982
H -1.3102 0.5437 -1.6758
H -2.4888 2.2265 -0.2185
H -0.9517 2.9781 -2.1193
C -0.4263 0.3709 -1.0596
O -1.4345 -2.5959 1.5097
H 0.2484 -3.5144 0.7787
H 2.6335 -1.8935 1.4918
H 0.5075 -2.4277 2.1428
C 2.5513 -2.0554 0.4185
C 0.2484 -1.4436 0.2616
H -1.8130 -1.8777 0.9775
H -1.9840 1.4476 1.2943
H -1.7522 3.1848 1.0840
H 0.8245 2.9381 -2.1134
H 0.4263 0.1688 -1.7122
H -0.0290 4.1104 -1.1136
C -0.0673 -2.5646 1.2221

Structure: CO/C(CO)=N\CP(C)C

26
C10H12FNO2
N -1.1264 0.8617 0.9673
C 1.5482 -0.4100 1.7681
C 3.0702 -1.7988 0.5734
H -0.7712 2.7986 -1.4165
H -1.1310 -0.5862 2.4369
C -1.3566 1.1089 -0.2521
C -0.9327 -0.5303 1.3678
H 3.6936 -0.3720 2.0362
C 0.4760 -0.9886 1.0876
H -2.7177 0.9453 -2.6101
C -1.5321 2.5484 -0.6704
H -1.2471 2.8113 1.1823
C 2.0361 -2.3945 -0.1217
F 4.3316 -2.1942 0.3268
C 0.7348 -1.9760 0.1420
O -1.4408 0.1299 -1.1791
H 2.2508 -3.1635 -0.8486
H -2.5091 2.6697 -1.1482
H -1.6367 -1.1884 0.8558
H -0.0889 -2.4212 -0.3994
H -1.7251 -0.4449 -3.0835
H 1.3578 0.3640 2.4994
O -1.4273 3.3995 0.4321
C 2.8542 -0.8088 1.5160
H -0.9766 1.1538 -2.9341
C -1.7341 0.4862 -2.5281

Structure: CO/C(CO)=N\Cc1ccc(F)cc1